Bonds broken and formed (computed, gas phase, 298.15 K, bond dissociation enthalpies in kJ/mol, from a machine-learned potential, ±2 kJ/mol)

N#Cc1cscc1-c1ccccc1 + hydrogen chloride (Cl) -> N#Cc1cscc1-c1ccc(Cl)cc1 + hydrogen ([H][H]); broken C-H in N#Cc1cscc1-c1ccccc1 473, Cl-H in hydrogen chloride (Cl) 431; formed C-Cl in N#Cc1cscc1-c1ccc(Cl)cc1 406, H-H in hydrogen ([H][H]) 435; ΔH 904 - 841 = 63 kJ/mol

OC(Cl)c1ccncc1 + hydrogen bromide (Br) -> OC(Cl)Br + pyridine (c1ccncc1); broken C-C in OC(Cl)c1ccncc1 410, Br-H in hydrogen bromide (Br) 365; formed C-Br in OC(Cl)Br 269, C-H in pyridine (c1ccncc1) 468; ΔH 775 - 737 = 38 kJ/mol

C1CC2CCCC2C1 + chlorine (ClCl) -> ClC1CC2CCCC2C1 + hydrogen chloride (Cl); broken C-H in C1CC2CCCC2C1 415, Cl-Cl in chlorine (ClCl) 242; formed C-Cl in ClC1CC2CCCC2C1 362, H-Cl in hydrogen chloride (Cl) 431; ΔH 657 - 793 = -136 kJ/mol

C=Cc1csc(C(=O)OC)n1 + hydrogen peroxide (OO) -> methyl hydroperoxide (COO) + C=Cc1csc(C(=O)O)n1; broken O-C in C=Cc1csc(C(=O)OC)n1 418, O-O in hydrogen peroxide (OO) 210; formed O-O in methyl hydroperoxide (COO) 184, C-O in C=Cc1csc(C(=O)O)n1 461; ΔH 628 - 645 = -17 kJ/mol